Calculated positions (Å) and forces (eV/Å, ±0.009), distorted molecules. Atoms in the order of the SMILES, hydrogens last

## CC(=O)NCN(C=O)Cc1cccs1

Energy above the relaxed shape: 3.059 eV

atom x y z Fx Fy Fz
C1 -0.665 -1.005 -2.485 11.075 2.255 1.500
C2 -0.830 -1.442 -1.135 9.329 0.285 -1.572
O3 -1.823 -1.632 -0.673 -11.013 -1.678 4.612
N4 0.313 -1.704 -0.360 -6.111 -1.793 2.205
C5 0.037 -1.927 1.084 3.245 1.601 -0.208
N6 -0.233 -0.732 1.872 -3.920 -2.329 -0.725
C7 -1.616 -0.443 2.092 4.381 1.846 0.494
O8 -1.883 0.643 2.541 -1.475 0.151 0.123
C9 0.666 0.297 1.962 3.540 2.352 -0.307
C10 0.866 1.108 0.654 -1.953 1.481 1.152
C11 -0.063 2.030 0.150 1.829 -1.214 -1.398
C12 0.361 2.628 -1.098 0.188 -0.650 1.093
C13 1.655 2.238 -1.355 1.766 1.820 -3.920
S14 2.330 1.196 -0.197 0.120 -0.312 -0.323
H15 -0.207 0.080 -2.415 -1.263 -1.703 -0.298
H16 -1.461 -1.058 -2.980 -6.210 -0.415 -4.251
H17 0.305 -1.556 -2.944 -2.529 0.915 0.591
H18 1.103 -1.430 -0.726 5.299 1.632 -1.432
H19 0.994 -2.252 1.520 -0.327 -0.611 -0.367
H20 -0.741 -2.622 1.282 -0.499 -0.613 -0.359
H21 -2.211 -1.263 1.867 -1.606 -1.338 -0.336
H22 1.732 -0.044 2.184 -1.400 -0.118 0.207
H23 0.357 0.989 2.771 0.171 -0.427 -0.538
H24 -1.024 2.153 0.537 -1.263 0.120 0.742
H25 -0.296 3.251 -1.714 0.628 -0.201 0.238
H26 2.337 2.579 -2.348 -2.001 -1.055 3.079

## CO/C(C)=N\Cc1ccco1

Energy above the relaxed shape: 4.448 eV

atom x y z Fx Fy Fz
C1 0.423 3.428 1.030 4.241 -4.235 3.234
O2 0.236 2.039 0.235 0.096 4.885 4.795
C3 0.366 1.018 1.177 -0.526 -2.905 -8.488
C4 1.001 0.998 2.393 1.229 3.345 6.937
N5 0.267 -0.094 0.522 -1.400 -1.324 0.558
C6 -0.395 -0.102 -0.895 7.990 1.443 2.970
C7 -0.480 -1.428 -1.279 -2.075 -3.322 -3.536
C8 -0.390 -2.661 -0.765 1.791 0.180 1.531
C9 -0.794 -3.536 -1.862 3.390 -7.819 8.354
C10 -1.170 -2.948 -2.865 -1.988 6.950 -7.101
O11 -0.975 -1.531 -2.604 -0.402 -0.886 0.134
H12 1.620 3.496 1.464 -3.153 -0.022 -2.085
H13 -0.058 3.563 2.016 -0.580 -1.127 -0.626
H14 0.100 4.190 0.483 -0.756 2.836 -2.950
H15 0.354 1.613 3.183 1.053 -1.115 -1.343
H16 1.968 1.582 2.483 -0.874 -0.758 -0.589
H17 1.139 0.042 2.897 -0.174 -0.098 -0.825
H18 0.362 0.452 -1.506 -1.092 -0.210 -0.009
H19 -1.211 0.390 -0.729 -5.040 2.820 0.033
H20 0.177 -2.800 0.239 -1.533 -0.310 -2.017
H21 -0.647 -4.657 -1.742 -0.585 1.577 -0.336
H22 -1.507 -3.159 -3.905 0.389 0.095 1.357